Relaxed molecules, calculated positions (Å). Atoms in the order of the SMILES, hydrogens last

**CO/C(Cc1ccc(C)cc1)=N/CC=O**

Angles: C1–O2–C3 116°, O2–C3–C4 111°, O2–C3–N12 120°, C4–C3–N12 129°, C3–C4–C5 111°, C4–C5–C6 121°, C4–C5–C11 120°, C6–C5–C11 119°, C5–C6–C7 121°, C6–C7–C8 121°, C7–C8–C9 121°, C7–C8–C10 118°, C9–C8–C10 121°, C8–C10–C11 121°, C5–C11–C10 121°, C3–N12–C13 119°, N12–C13–C14 112°, C13–C14–O15 123°

atom x y z
C1 1.919 -2.526 2.618
O2 1.468 -1.174 2.549
C3 1.684 -0.547 1.376
C4 1.110 0.848 1.402
C5 -0.143 0.931 0.561
C6 -0.233 1.801 -0.518
C7 -1.374 1.831 -1.316
C8 -2.454 0.994 -1.054
C9 -3.690 1.027 -1.904
C10 -2.361 0.125 0.036
C11 -1.226 0.092 0.833
N12 2.270 -1.148 0.424
C13 2.438 -0.465 -0.838
C14 1.320 -0.804 -1.810
O15 1.388 -0.565 -2.989
H16 1.659 -2.864 3.615
H17 2.994 -2.577 2.459
H18 1.426 -3.131 1.861
H19 0.897 1.100 2.439
H20 1.850 1.557 1.032
H21 0.600 2.453 -0.753
H22 -1.416 2.508 -2.160
H23 -4.047 0.020 -2.114
H24 -4.495 1.563 -1.399
H25 -3.499 1.526 -2.853
H26 -3.187 -0.538 0.258
H27 -1.170 -0.597 1.667
H28 3.372 -0.785 -1.298
H29 2.473 0.627 -0.762
H30 0.429 -1.283 -1.365

**COC[C@H]1C[C@H]1/C=C\c1cccs1**

Angles: C1–O2–C3 111°, O2–C3–C4 109°, C3–C4–C5 118°, C3–C4–C6 119°, C5–C4–C6 60°, C4–C5–C6 60°, C4–C6–C5 60°, C4–C6–C7 120°, C5–C6–C7 121°, C6–C7–C8 126°, C7–C8–C9 129°, C8–C9–C10 125°, C8–C9–S13 125°, C10–C9–S13 110°, C9–C10–C11 114°, C10–C11–C12 112°, C11–C12–S13 112°, C9–S13–C12 92°

atom x y z
C1 4.165 1.278 0.933
O2 3.130 1.275 -0.021
C3 2.708 -0.041 -0.316
C4 1.640 0.009 -1.359
C5 0.598 -1.072 -1.365
C6 0.228 0.336 -0.954
C7 -0.084 0.666 0.457
C8 -1.267 0.477 1.064
C9 -2.482 -0.108 0.528
C10 -3.664 -0.234 1.222
C11 -4.703 -0.833 0.469
C12 -4.300 -1.156 -0.797
S13 -2.665 -0.739 -1.072
H14 3.836 0.832 1.877
H15 5.038 0.723 0.572
H16 4.447 2.313 1.106
H17 3.560 -0.634 -0.670
H18 2.327 -0.526 0.593
H19 1.963 0.387 -2.319
H20 0.642 -1.812 -0.578
H21 0.233 -1.433 -2.314
H22 -0.347 0.885 -1.691
H23 0.703 1.141 1.032
H24 -1.363 0.800 2.094
H25 -3.769 0.100 2.244
H26 -5.697 -1.016 0.843
H27 -4.877 -1.619 -1.580

**CC(=O)O[C@](N)(C#N)CC1CCC1**

Angles: C1–C2–O3 126°, C1–C2–O4 111°, O3–C2–O4 124°, C2–O4–C5 117°, O4–C5–N6 115°, O4–C5–C7 108°, O4–C5–C9 105°, N6–C5–C7 109°, N6–C5–C9 110°, C7–C5–C9 110°, C5–C7–N8 175°, C5–C9–C10 116°, C9–C10–C11 117°, C9–C10–C13 120°, C11–C10–C13 88°, C10–C11–C12 88°, C11–C12–C13 88°, C10–C13–C12 88°

atom x y z
C1 -3.201 -1.245 0.220
C2 -2.405 -0.289 1.054
O3 -2.842 0.424 1.919
O4 -1.098 -0.331 0.709
C5 -0.190 0.563 1.417
N6 -0.124 0.361 2.823
C7 -0.613 1.955 1.139
N8 -0.873 3.047 0.862
C9 1.174 0.303 0.783
C10 1.249 0.519 -0.712
C11 2.609 0.238 -1.393
C12 1.834 -0.303 -2.614
C13 0.616 -0.503 -1.685
H14 -3.079 -0.999 -0.833
H15 -4.246 -1.188 0.502
H16 -2.826 -2.256 0.368
H17 0.253 -0.551 3.035
H18 -1.031 0.474 3.253
H19 1.886 0.952 1.293
H20 1.436 -0.731 1.021
H21 0.916 1.527 -0.965
H22 3.137 -0.565 -0.877
H23 3.289 1.075 -1.538
H24 1.651 0.482 -3.344
H25 2.235 -1.177 -3.121
H26 -0.374 -0.286 -2.077
H27 0.612 -1.500 -1.244